Isomers, computed (gas phase, 298.15 K)

**C12H18N2O3S (±0.3 kcal/mol)**

isomer	ΔH relative to the lowest isomer listed (kcal/mol)
COC(=O)[C@@H]1CCC[C@@H](CSc2cnno2)CC1	0.6
COC(=O)[C@@H]1CCC[C@H](CSc2cnno2)CC1	0.0

**C4H4BrF3O3 (±0.5 kcal/mol)**

isomer	ΔH relative to the lowest isomer listed (kcal/mol)
O=C(OCBr)[C@@H](O)C(F)(F)F	3.2
O=C(OCC(F)(F)F)[C@@H](O)Br	0.0

**C16H18N4OS (±0.9 kcal/mol)**

isomer	ΔH relative to the lowest isomer listed (kcal/mol)
C#C[C@@H]1C[C@@H]2[C@@H](/C=C\c3nnon3)CC[C@]2(CN)S[C@@H]1C#C	163.8
O=Cc1ccc2[nH]cnc2c1/N=N/[C@@H]1CS[C@H]2CCCC[C@@H]21	35.5
c1cnc2cc(CO[C@@H]3CCCSCC3)c3[nH]nnc3c2c1	35.0
O=C(Nc1ccccn1)[C@@]1(CCc2ncccn2)CCSC1	0.0

**C9H12F3NO3 (±0.3 kcal/mol)**

isomer	ΔH relative to the lowest isomer listed (kcal/mol)
C#CO[C@@]1(OC(F)(F)F)CN[C@@H](OCC)C1	1.7
C#CO[C@@]1(OC(F)(F)F)CN[C@H](OCC)C1	0.0